Calculated electron affinities of radicals (isolated molecules, 298.15 K, ±0.4 kcal/mol)

| radical | anion | electron affinity (kcal/mol) |
| --- | --- | --- |
| O=C[C]1CNCN1 | O=C[C-]1CNCN1 | 25.2 |
| O=C[C]1CNCO1 | O=C[C-]1CNCO1 | 29.1 |
| O=CC1C[N]CN1 | O=CC1C[N-]CN1 | 30.6 |
| O=CC1CNC[N]1 | O=CC1CNC[N-]1 | 33.3 |
| O=CC1C[N]CO1 | O=CC1C[N-]CO1 | 36.4 |